Conformers, computed (isolated molecules, atoms numbered as in the SMILES, hydrogens last, ±0.1 kcal/mol)

**CO[C@@H]1CCC[C@@H]2[C@H]1N[C@@H](S(N)(=O)=O)C[C@@H]2C**

conformer: shape | energy above the lowest (kcal/mol)
1: C1-O2-C3-C4 -159°; N9-C10-S11-N12 -62°; C10-S11-N12-H32 94°; O2 on C3 axial; C16 on C7 equatorial; N9 on C8 axial; C6 on C7 axial; C3 on C8 equatorial; S11 on C10 axial; C17 on C16 equatorial | 0.00
2: C1-O2-C3-C4 -75°; N9-C10-S11-N12 -55°; C10-S11-N12-H32 -116° | 2.21
3: C1-O2-C3-C4 -158°; N9-C10-S11-N12 85°; C10-S11-N12-H32 -115° | 3.21
4: C1-O2-C3-C4 -76°; N9-C10-S11-N12 -166°; C10-S11-N12-H32 -123° | 3.23

**CO[C@@H]1CCC[C@H]2[C@@H]1N[C@H](S(N)(=O)=O)C[C@@H]2C**

1: C1-O2-C3-C4 -162°; N9-C10-S11-N12 55°; C10-S11-N12-H32 109° | 0.00
2: C1-O2-C3-C4 -77°; N9-C10-S11-N12 -66°; C10-S11-N12-H32 -132°; O2 on C3 axial; C16 on C7 axial; N9 on C8 equatorial; C6 on C7 equatorial; C3 on C8 axial; S11 on C10 equatorial; C17 on C16 equatorial | 0.18
3: C1-O2-C3-C4 -164°; N9-C10-S11-N12 171°; C10-S11-N12-H32 -115° | 0.49
4: C1-O2-C3-C4 -75°; N9-C10-S11-N12 170°; C10-S11-N12-H32 119° | 2.31
5: C1-O2-C3-C4 -174°; N9-C10-S11-N12 56°; C10-S11-N12-H32 146° | 2.46